# Enthalpies of homolysis of O=Cc1cc(CO)no1 (computed, isolated molecules, 298.15 K, ±2 kJ/mol)

bond  radicals formed                              enthalpy of homolysis (kJ/mol)
C-H   O=Cc1cc([CH]O)no1 + hydrogen atom ([H])      343.6
C-O   [CH2]c1cc(C=O)on1 + hydroxyl radical ([OH])  347.4
C-H   O=[C]c1cc(CO)no1 + hydrogen atom ([H])       382.5
C-C   formyl radical ([CH]=O) + OCc1c[c]on1        422.2
C-C   O=Cc1c[c]no1 + [CH2]O                        437.3
O-H   [O]Cc1cc(C=O)on1 + hydrogen atom ([H])       440.8
C-H   O=Cc1[c]c(CO)no1 + hydrogen atom ([H])       513.4